Bonds broken and formed (computed, isolated molecules, 298.15 K, bond dissociation enthalpies in kcal/mol, from a machine-learned potential, ±0.6 kcal/mol):

O=C(Nc1ccncc1)Nc1cncnc1 + [H][H] → Nc1ccncc1 + O=CNc1cncnc1: ΔH -1.7 kcal/mol
  broken: N-C in O=C(Nc1ccncc1)Nc1cncnc1 84.7, H-H in [H][H] 104.1
  formed: N-H in Nc1ccncc1 95.8, C-H in O=CNc1cncnc1 94.7